## Conformers of C1CSC[C@@H](CS[C@@H]2CCCS[C@@H]3OCCC[C@@H]23)C1 (computed, isolated molecules, atoms numbered as in the SMILES, hydrogens last, from a machine-learned potential, ±0.4 kJ/mol)

conformer: shape, ΔE (kJ/mol)
1: C4-C5-C6-S7 -66°; C5-C6-S7-C8 103°; C6-S7-C8-C9 -156°; C6 on C5 axial; S12 on C13 equatorial; C8 on C18 equatorial, 0.00
2: C4-C5-C6-S7 -165°; C5-C6-S7-C8 -166°; C6-S7-C8-C9 -71°, 21.68
3: C4-C5-C6-S7 69°; C5-C6-S7-C8 -173°; C6-S7-C8-C9 -74°, 22.86
4: C4-C5-C6-S7 -69°; C5-C6-S7-C8 174°; C6-S7-C8-C9 -154°, 23.48
5: C4-C5-C6-S7 -177°; C5-C6-S7-C8 -169°; C6-S7-C8-C9 -61°, 24.80